Calculated enthalpies of isomers (gas phase, 298.15 K)

C8H14FNO (±2 kJ/mol)

isomer: relative enthalpy (kJ/mol)
- CC(=O)[C@H]1CCCN[C@H](F)C1: 87
- CN(C)[C@H]1CC[C@H](CF)C1=O: 150
- CO/C(CF)=N/CC1CCC1: 250
- N[C@H](CO)[C@H]1C[C@@H](F)[C@H]2C[C@@H]12: 169
- CC(C)(C)N1C[C@H](F)CC1=O: 32
- CC(=O)N[C@@H]1CC[C@H](F)CC1: 0

C14H18OS (±3 kJ/mol)

- C=C[C@H](C[C@@H](C=C)SC)Oc1ccccc1: 179
- C=C[C@H](CC(C)=O)C[C@@H](C=C)c1cccs1: 153
- CS[C@H]1C[C@H](Cc2ccccc2)CCC1=O: 0
- O=C(CC1CCC1)SCCc1ccccc1: 72
- C=C[C@H](CCO)S/C=C\Cc1ccccc1: 155
- O=C(CCSc1ccccc1)C1CCCC1: 26
- CS[C@H]1CCC(=O)[C@@H](Cc2ccccc2)C1: 2
- C=C[C@H](OC/C=C/c1cccs1)C1CCC1: 266
- C=C[C@H](S/C=C\CC)c1ccc(OC)cc1: 182
- CCc1cccc2c1C[C@H]1SCCCO[C@@H]21: 37
- C=C[C@H](Cc1ccccc1)OC/C=C/SC: 181
- C=C[C@H](S/C=C\COC)c1ccc(C)cc1: 194

C15H25ClN2O3S3 (±1.4 kJ/mol)

- CCO[C@H]1[C@@H](Cl)CC[C@@H](S(C)(=O)=O)C[C@H]1NCc1cc(SC)sn1: 7
- CCO[C@H]1[C@H](NCc2cc(SC)sn2)C[C@@H](S(C)(=O)=O)CC[C@H]1Cl: 1
- CCO[C@H]1[C@H](NCc2cc(SC)sn2)C[C@H](S(C)(=O)=O)CC[C@H]1Cl: 0
- CCO[C@H]1[C@@H](Cl)CC[C@H](S(C)(=O)=O)C[C@H]1NCc1cc(SC)sn1: 3

C12H14O3S (±3 kJ/mol)

- COc1ccc(C2=C[C@H](S(C)(=O)=O)C2)cc1: 148
- C[S@](=O)[C@@H]1C(=O)OC[C@H]1Cc1ccccc1: 0
- CS(=O)(=O)C1=CCC[C@H]1Oc1ccccc1: 68
- CS(=O)(=O)/C(=C/Oc1ccccc1)C1CC1: 164
- C=C[C@H](OC(=O)Cc1ccccc1)[S@@](C)=O: 74
- C=C[C@H](S)OC(=O)Cc1ccc(OC)cc1: 47

C3H6N4O3S (±2 kJ/mol)

- NCc1nnoc1S(N)(=O)=O: 108
- NS(=O)(=O)COc1cn[nH]n1: 42
- CS(=O)(=O)CNc1nnon1: 175
- CNCS(=O)(=O)c1nnno1: 222
- COc1nnc(S(N)(=O)=O)[nH]1: 0
- CC(=O)NNC(=S)N[N+](=O)[O-]: 231
- CCNS(=O)(=O)c1nnno1: 169
- NS(=O)(=O)c1n[nH]cc1NO: 126

C16H18O (±1.1 kJ/mol)

- COc1ccc(/C=C/C=C/C=C/C2CC2)cc1: 0
- COc1ccc(/C=C/C=C\C=C\C2CC2)cc1: 10
- COc1ccc(/C=C/C=C/C=C\C2CC2)cc1: 4
- COc1ccc(/C=C/C=C\C=C/C2CC2)cc1: 10

C15H19F3N2OS (±4 kJ/mol)

- CN(c1ccccn1)[C@]1(C(F)(F)F)CC[C@]2(O)CCC[C@H]2S1: 59
- CC(=O)CN(CN[C@H]1CS[C@H](C(F)(F)F)C1)c1ccccc1: 77
- FC(F)(F)[C@H]1CCS[C@@H]2OCC[C@@]21CCCc1cncnc1: 78
- CC(C)(C)c1ccnc(C(=O)[C@H]2CC[C@@H](C(F)(F)F)CS2)n1: 0
- O=C[C@H]1CC[C@H](NCc2ccncc2)C[C@@H]1SCC(F)(F)F: 78

C6H6F3N3O (±1 kJ/mol)

- ON/C=C(/n1cccn1)C(F)(F)F: 26
- ON/C=C(\n1cccn1)C(F)(F)F: 0